## Effects of one substituent (calculated, gas phase, 298.15 K, ±0.5 kcal/mol)

### Deprotonation enthalpy

substituent: molecule | product | deprotonation enthalpy (kcal/mol)
- methylsulfonyl: CC(=O)OC(C[N+](=O)[O-])S(C)(=O)=O | CC(=O)OC([CH-][N+](=O)[O-])S(C)(=O)=O | 335.1
- trifluoromethoxy: CC(=O)OC(C[N+](=O)[O-])OC(F)(F)F | CC(=O)OC([CH-][N+](=O)[O-])OC(F)(F)F | 339.3
- isopropenyl: C=C(C)C(C[N+](=O)[O-])OC(C)=O | C=C(C)C([CH-][N+](=O)[O-])OC(C)=O | 345.9
- 4-methoxyphenyl: COc1ccc(C(C[N+](=O)[O-])OC(C)=O)cc1 | COc1ccc(C([CH-][N+](=O)[O-])OC(C)=O)cc1 | 347.0
- dimethylamino: CC(=O)OC(C[N+](=O)[O-])N(C)C | CC(=O)OC([CH-][N+](=O)[O-])N(C)C | 347.2
- H: CC(=O)OCC[N+](=O)[O-] | CC(=O)OC[CH-][N+](=O)[O-] | 347.5
- methyl: CC(=O)OC(C)C[N+](=O)[O-] | CC(=O)OC(C)[CH-][N+](=O)[O-] | 348.1
- cyclopropyl: CC(=O)OC(C[N+](=O)[O-])C1CC1 | CC(=O)OC([CH-][N+](=O)[O-])C1CC1 | 349.1

### Proton affinity

substituent: molecule | product | proton affinity (kcal/mol)
- cyano: N#CC1CC(=O)N([N+](=O)[O-])C1 | N#CC1CC(=[OH+])N([N+](=O)[O-])C1 | 192.5
- nitro: O=C1CC([N+](=O)[O-])CN1[N+](=O)[O-] | O=[N+]([O-])C1CC(=[OH+])N([N+](=O)[O-])C1 | 194.0
- trifluoromethyl: O=C1CC(C(F)(F)F)CN1[N+](=O)[O-] | O=[N+]([O-])N1CC(C(F)(F)F)CC1=[OH+] | 196.5
- fluoro: O=C1CC(F)CN1[N+](=O)[O-] | O=[N+]([O-])N1CC(F)CC1=[OH+] | 197.3
- chloro: O=C1CC(Cl)CN1[N+](=O)[O-] | O=[N+]([O-])N1CC(Cl)CC1=[OH+] | 197.7
- bromo: O=C1CC(Br)CN1[N+](=O)[O-] | O=[N+]([O-])N1CC(Br)CC1=[OH+] | 198.1
- formyl: O=CC1CC(=O)N([N+](=O)[O-])C1 | O=CC1CC(=[OH+])N([N+](=O)[O-])C1 | 199.9
- mercapto: O=C1CC(S)CN1[N+](=O)[O-] | O=[N+]([O-])N1CC(S)CC1=[OH+] | 200.0
- methylsulfonyl: CS(=O)(=O)C1CC(=O)N([N+](=O)[O-])C1 | CS(=O)(=O)C1CC(=[OH+])N([N+](=O)[O-])C1 | 200.4
- ethynyl: C#CC1CC(=O)N([N+](=O)[O-])C1 | C#CC1CC(=[OH+])N([N+](=O)[O-])C1 | 200.4
- carboxy: O=C(O)C1CC(=O)N([N+](=O)[O-])C1 | O=C(O)C1CC(=[OH+])N([N+](=O)[O-])C1 | 200.7
- methylthio: CSC1CC(=O)N([N+](=O)[O-])C1 | CSC1CC(=[OH+])N([N+](=O)[O-])C1 | 201.2
- H: O=C1CCCN1[N+](=O)[O-] | O=[N+]([O-])N1CCCC1=[OH+] | 201.6
- hydroxy: O=C1CC(O)CN1[N+](=O)[O-] | O=[N+]([O-])N1CC(O)CC1=[OH+] | 202.1
- vinyl: C=CC1CC(=O)N([N+](=O)[O-])C1 | C=CC1CC(=[OH+])N([N+](=O)[O-])C1 | 202.5
- methyl: CC1CC(=O)N([N+](=O)[O-])C1 | CC1CC(=[OH+])N([N+](=O)[O-])C1 | 202.9
- methoxycarbonyl: COC(=O)C1CC(=O)N([N+](=O)[O-])C1 | COC(=O)C1CC(=[OH+])N([N+](=O)[O-])C1 | 203.1
- acetyl: CC(=O)C1CC(=O)N([N+](=O)[O-])C1 | CC(=O)C1CC(=[OH+])N([N+](=O)[O-])C1 | 203.4
- dimethylamino: CN(C)C1CC(=O)N([N+](=O)[O-])C1 | CN(C)C1CC(=[OH+])N([N+](=O)[O-])C1 | 203.5
- methoxy: COC1CC(=O)N([N+](=O)[O-])C1 | COC1CC(=[OH+])N([N+](=O)[O-])C1 | 203.6
- ethyl: CCC1CC(=O)N([N+](=O)[O-])C1 | CCC1CC(=[OH+])N([N+](=O)[O-])C1 | 203.8
- phenyl: O=C1CC(c2ccccc2)CN1[N+](=O)[O-] | O=[N+]([O-])N1CC(c2ccccc2)CC1=[OH+] | 204.1
- cyclopropyl: O=C1CC(C2CC2)CN1[N+](=O)[O-] | O=[N+]([O-])N1CC(C2CC2)CC1=[OH+] | 204.2
- acetoxy: CC(=O)OC1CC(=O)N([N+](=O)[O-])C1 | CC(=O)OC1CC(=[OH+])N([N+](=O)[O-])C1 | 204.5
- isopropyl: CC(C)C1CC(=O)N([N+](=O)[O-])C1 | CC(C)C1CC(=[OH+])N([N+](=O)[O-])C1 | 204.5
- amino: NC1CC(=O)N([N+](=O)[O-])C1 | NC1CC(=[OH+])N([N+](=O)[O-])C1 | 204.7
- carbamoyl: NC(=O)C1CC(=O)N([N+](=O)[O-])C1 | NC(=O)C1CC(=[OH+])N([N+](=O)[O-])C1 | 205.2
- tert-butyl: CC(C)(C)C1CC(=O)N([N+](=O)[O-])C1 | CC(C)(C)C1CC(=[OH+])N([N+](=O)[O-])C1 | 205.4
- hydroxymethyl: O=C1CC(CO)CN1[N+](=O)[O-] | O=[N+]([O-])N1CC(CO)CC1=[OH+] | 208.1
- aminomethyl: NCC1CC(=O)N([N+](=O)[O-])C1 | NCC1CC(=[OH+])N([N+](=O)[O-])C1 | 208.6
- benzyl: O=C1CC(Cc2ccccc2)CN1[N+](=O)[O-] | O=[N+]([O-])N1CC(Cc2ccccc2)CC1=[OH+] | 208.9
- acetamido: CC(=O)NC1CC(=O)N([N+](=O)[O-])C1 | CC(=O)NC1CC(=[OH+])N([N+](=O)[O-])C1 | 210.7